Bond dissociation enthalpies, computed (gas phase, 298.15 K, machine-learned potential, ±0.02 eV)

NC(=O)c1ccc(C(=O)O)o1:

| bond | radicals formed | bond dissociation enthalpy (eV) |
| --- | --- | --- |
| C-N | [NH2] + O=[C]c1ccc(C(=O)O)o1 | 4.438 |
| C-O | NC(=O)c1ccc([C]=O)o1 + [OH] | 4.731 |
| C-C | N[C]=O + O=C(O)c1cc[c]o1 | 4.764 |
| O-H | NC(=O)c1ccc(C([O])=O)o1 + [H] | 4.824 |
| C-C | NC(=O)c1cc[c]o1 + O=[C]O | 4.882 |
| N-H | [NH]C(=O)c1ccc(C(=O)O)o1 + [H] | 4.973 |
| C-H | NC(=O)c1c[c]c(C(=O)O)o1 + [H] | 5.249 |
| C-H | NC(=O)c1[c]cc(C(=O)O)o1 + [H] | 5.278 |

NC(=O)c1ccc(C(N)=O)o1:

| bond | radicals formed | bond dissociation enthalpy (eV) |
| --- | --- | --- |
| C-N | [NH2] + NC(=O)c1ccc([C]=O)o1 | 4.330 |
| C-C | N[C]=O + NC(=O)c1cc[c]o1 | 4.707 |
| N-H | [NH]C(=O)c1ccc(C(N)=O)o1 + [H] | 4.862 |
| C-H | NC(=O)c1[c]cc(C(N)=O)o1 + [H] | 5.242 |